**Calculated geometry and vibrations of CP(C)[C@@H](C[N+](=O)[O-])Oc1nnnc2nnsc12, C7H9N6O3PS (isolated molecules, Å, at the energy minimum)**

Frequencies (harmonic, cm-1): 22, 28, 36, 49, 73, 101, 120, 126, 195, 199, 202, 217, 225, 242, 268, 279, 303, 350, 394, 464, 505, 514, 517, 546, 593, 599, 616, 676, 682, 700, 715, 734, 796, 801, 812, 839, 860, 883, 914, 916, 936, 974, 1002, 1046, 1112, 1129, 1163, 1218, 1241, 1279, 1321, 1323, 1336, 1349, 1381, 1392, 1408, 1438, 1462, 1466, 1472, 1480, 1481, 1536, 1575, 1622, 3034, 3037, 3097, 3120, 3122, 3125, 3129, 3144, 3168
Zero-point energy: 4.974 eV
Entropy at 298.15 K (vibrations below 60 cm^-1 counted as 60): 565.7 J/(mol K)
Rotational constants (GHz): 0.483, 0.256, 0.223

27
C7H9N6O3PS
C -0.164 -1.079 -2.806
P -0.249 -2.134 -1.306
C -1.936 -1.713 -0.733
C 0.741 -1.097 -0.121
C 2.195 -1.108 -0.507
N 3.040 -0.363 0.488
O 2.645 -0.299 1.640
O 4.081 0.110 0.066
O 0.357 0.302 -0.096
C -0.338 0.744 0.951
N -0.821 -0.076 1.855
N -1.539 0.384 2.909
N -1.788 1.643 3.075
C -1.302 2.506 2.161
N -1.505 3.872 2.252
N -0.968 4.513 1.303
S -0.137 3.502 0.171
C -0.560 2.125 1.056
H -0.391 -0.035 -2.588
H 0.817 -1.150 -3.273
H -0.895 -1.457 -3.520
H -2.089 -2.085 0.278
H -2.649 -2.203 -1.395
H -2.122 -0.639 -0.751
H 0.609 -1.509 0.877
H 2.583 -2.125 -0.526
H 2.387 -0.627 -1.461